**Bond dissociation enthalpies of O=C1C(F)CCC1c1ccccc1 (computed, gas phase, 298.15 K, from a machine-learned potential, ±0.02 eV)**

bond  radicals formed                                bond dissociation enthalpy (eV)
C-F   O=C1[CH]CCC1c1ccccc1 + fluorine atom ([F])     4.379
C-C   O=C1[CH]CCC1F + phenyl radical ([c]1ccccc1)    4.007
C-H   O=C1[C](F)CCC1c1ccccc1 + hydrogen atom ([H])   3.806
C-H   O=C1C(F)[CH]CC1c1ccccc1 + hydrogen atom ([H])  4.301
C-H   O=C1C(F)C[CH]C1c1ccccc1 + hydrogen atom ([H])  4.263
C-H   O=C1[C](c2ccccc2)CCC1F + hydrogen atom ([H])   3.405
C-H   O=C1C(F)CCC1c1[c]cccc1 + hydrogen atom ([H])   4.846
C-H   O=C1C(F)CCC1c1c[c]ccc1 + hydrogen atom ([H])   4.887
C-H   O=C1C(F)CCC1c1cc[c]cc1 + hydrogen atom ([H])   4.901